Computed conformers (isolated molecules, atoms numbered as in the SMILES, hydrogens last, machine-learned potential, ±0.4 kJ/mol)

**C1CC[C@@H]2NCN[C@H]2CC1**

conformer  shape                    ΔE (kJ/mol)
1          differs in other angles  0.00
2          differs in other angles  9.77
3          differs in other angles  21.07

**C1CC[C@@H]2NCN[C@H]2OC1**

conformer  shape                    ΔE (kJ/mol)
1          differs in other angles  0.00
2          differs in other angles  7.52
3          differs in other angles  20.19
4          differs in other angles  23.26

**C1CC[C@@H]2NCN[C@@H]3CCC[C@@]23CC1**

conformer  shape                                                                              ΔE (kJ/mol)
1          C3 on C4 equatorial; C9 on C8 equatorial; C11 on C12 equatorial; C13 on C12 axial  0.00
2          C3 on C4 equatorial; C9 on C8 equatorial; C11 on C12 equatorial; C13 on C12 axial  4.37
3          differs in other angles                                                            21.69

**C1CC[C@@H]2NCN[C@@H]3CCC[C@]23CC1**

conformer  shape                                                                              ΔE (kJ/mol)
1          C3 on C4 equatorial; C9 on C8 equatorial; C11 on C12 axial; C13 on C12 equatorial  0.00
2          C3 on C4 equatorial; C9 on C8 equatorial; C11 on C12 axial; C13 on C12 equatorial  8.46
3          differs in other angles                                                            22.63
4          differs in other angles                                                            31.68

**C1CC[C@@H]2NCN[C@H]3CCC[C@]23CC1**

conformer  shape                    ΔE (kJ/mol)
1          differs in other angles  0.00
2          differs in other angles  6.07
3          differs in other angles  8.15
4          differs in other angles  11.92
5          differs in other angles  13.00

**C1CC[C@@H]2NCN[C@@H]3CCCCC[C@@]23CC1**

conformer  shape                                                                              ΔE (kJ/mol)
1          C3 on C4 equatorial; C9 on C8 equatorial; C13 on C14 equatorial; C15 on C14 axial  0.00
2          C3 on C4 equatorial; C9 on C8 equatorial; C13 on C14 equatorial; C15 on C14 axial  13.20
3          differs in other angles                                                            14.77
4          differs in other angles                                                            22.48
5          differs in other angles                                                            27.97